## Computed reaction enthalpies from bond strengths (isolated molecules, 298.15 K, bond dissociation enthalpies in kcal/mol, ±0.6 kcal/mol)

COC(=O)c1cccc(NCN)c1 + hydrogen peroxide (OO) → NCNc1cccc(O)c1 + COC(=O)O: ΔH -65.6 kcal/mol
  broken: C-C in COC(=O)c1cccc(NCN)c1 107.9, O-O in hydrogen peroxide (OO) 50.1
  formed: C-O in NCNc1cccc(O)c1 111.7, C-O in COC(=O)O 111.9

CC(=O)OCC(=O)c1ccc([N+](=O)[O-])cc1 + chlorine (ClCl) → CC(=O)OCl + O=C(CCl)c1ccc([N+](=O)[O-])cc1: ΔH 16.7 kcal/mol
  broken: O-C in CC(=O)OCC(=O)c1ccc([N+](=O)[O-])cc1 80.9, Cl-Cl in chlorine (ClCl) 57.8
  formed: O-Cl in CC(=O)OCl 47.0, C-Cl in O=C(CCl)c1ccc([N+](=O)[O-])cc1 75.0

FC(F)(F)CC#CCCl + chlorine (ClCl) → FC(F)(F)CCl + ClC#CCCl: ΔH -8.9 kcal/mol
  broken: C-C in FC(F)(F)CC#CCCl 126.1, Cl-Cl in chlorine (ClCl) 57.8
  formed: C-Cl in FC(F)(F)CCl 82.6, C-Cl in ClC#CCCl 110.2